**Computed electron affinities of radicals (isolated molecules, 298.15 K, from a machine-learned potential, ±2 kJ/mol)**

| radical | anion | electron affinity (kJ/mol) |
| --- | --- | --- |
| O=C1OCC[C]1CF | O=C1OCC[C-]1CF | 209 |
| O=C1OCC[C]1B(O)O | O=C1OCC[C-]1B(O)O | 233 |
| O=C1OCC[C]1C(F)F | O=C1OCC[C-]1C(F)F | 242 |
| [O]B(O)C1CCOC1=O | O=C1OCCC1B([O-])O | 325 |